# Reaction energies (computed, gas phase, 298.15 K, from a machine-learned potential, ±3 kJ/mol)

reaction	reaction enthalpy (kJ/mol)
N#Cc1cnc(CO)cn1 + water, O → NC(=O)c1cnc(CO)cn1	-104.7
N#Cc1cnc(CO)cn1 → N#Cc1cnc(C=O)cn1 + hydrogen, [H][H]	79.9
N#Cc1cnc(Cc2ccccc2)cn1 + chlorine, ClCl → N#Cc1cnc(Cc2cccc(Cl)c2)cn1 + hydrogen chloride, Cl	-122.0
N#Cc1cnc(Cc2ccccc2)cn1 + nitric acid, O[N+](=O)[O-] → N#Cc1cnc(Cc2ccccc2)c([N+](=O)[O-])n1 + water, O	-98.8